Calculated geometry (isolated molecules, Å, at the energy minimum):

18
C8H8O2
C -1.346 0.054 0.169
H 4.167 0.496 -1.882
C -3.269 -0.288 1.265
O 3.964 -0.361 -0.068
C 1.037 0.123 -0.467
H -2.164 -1.222 2.966
C 2.107 0.457 -1.377
C -2.231 -0.750 2.004
C 3.412 0.222 -1.161
C -0.262 0.376 -0.720
H 3.272 -0.597 0.554
H 1.272 -0.357 0.478
C -2.694 0.237 0.067
H -0.548 0.854 -1.648
H -4.308 -0.318 1.539
H 1.848 0.934 -2.312
O -1.052 -0.552 1.356
H -3.205 0.691 -0.763
SMILES: O/C=C\C=C\c1ccco1